## Deprotonation enthalpy by substituent, computed (isolated molecules, 298.15 K, machine-learned potential, ±2 kJ/mol)

substituent	molecule	product	deprotonation enthalpy (kJ/mol)
tert-butyl	CC(C[N+](=O)[O-])C(C)(C)C	CC([CH-][N+](=O)[O-])C(C)(C)C	1480
carboxy	CC(C[N+](=O)[O-])C(=O)O	CC([CH-][N+](=O)[O-])C(=O)O	1394
hydroxy	CC(O)C[N+](=O)[O-]	CC(O)[CH-][N+](=O)[O-]	1452
fluoro	CC(F)C[N+](=O)[O-]	CC(F)[CH-][N+](=O)[O-]	1461
dimethylamino	CC(C[N+](=O)[O-])N(C)C	CC([CH-][N+](=O)[O-])N(C)C	1482
methoxycarbonyl	COC(=O)C(C)C[N+](=O)[O-]	COC(=O)C(C)[CH-][N+](=O)[O-]	1466
acetoxy	CC(=O)OC(C)C[N+](=O)[O-]	CC(=O)OC(C)[CH-][N+](=O)[O-]	1456
carbamoyl	CC(C[N+](=O)[O-])C(N)=O	CC([CH-][N+](=O)[O-])C(N)=O	1425